Bonds broken and formed, calculated (gas phase, 298.15 K, bond dissociation enthalpies in kcal/mol, ±0.4 kcal/mol)

Clc1ccc[nH]1 + ClCl -> Cl + Clc1cc[nH]c1Cl: ΔH -26.3 kcal/mol
  broken: H-C in Clc1ccc[nH]1 120.7, Cl-Cl in ClCl 57.8
  formed: H-Cl in Cl 103.0, C-Cl in Clc1cc[nH]c1Cl 101.8

C=CN(C)C + ClCl -> Cl + CN(C)C=CCl: ΔH -27.2 kcal/mol
  broken: H-C in C=CN(C)C 112.6, Cl-Cl in ClCl 57.8
  formed: H-Cl in Cl 103.0, C-Cl in CN(C)C=CCl 94.6